Computed length of the C=O bond by substituent (isolated molecules)

substituent: molecule, length of the C=O bond (Å)
nitro: O=C(O)N(CO)[N+](=O)[O-], 1.200
difluoromethyl: O=C(O)N(CO)C(F)F, 1.210
H: O=C(O)NCO, 1.212
2-oxopropyl: CC(=O)CN(CO)C(=O)O, 1.212
4-fluorophenyl: O=C(O)N(CO)c1ccc(F)cc1, 1.215
methoxymethyl: COCN(CO)C(=O)O, 1.215
phenyl: O=C(O)N(CO)c1ccccc1, 1.215
dimethylphosphino: CP(C)N(CO)C(=O)O, 1.216
4-aminophenyl: Nc1ccc(N(CO)C(=O)O)cc1, 1.217